**Isomers (computed, gas phase, 298.15 K)**

C11H13NO2 (±1 kJ/mol)

isomer,ΔH relative to the lowest isomer listed (kJ/mol)
C/N=C(\COC(C)=O)c1ccccc1,2.7
C/N=C(/COC(C)=O)c1ccccc1,0.0

C6H3F3N2O3 (±3 kJ/mol)

isomer,ΔH relative to the lowest isomer listed (kJ/mol)
O=[N+]([O-])Oc1ncccc1C(F)(F)F,410.8
COC#Cc1noc(OC(F)(F)F)n1,406.3
C#CCOc1nc(OC(F)(F)F)no1,362.0
O=[N+]([O-])c1cnccc1OC(F)(F)F,336.0
N#C[C@@H]1C(=O)NC(=O)[C@H]1OC(F)(F)F,0.0

C13H19FN4O2 (±1.3 kJ/mol)

isomer,ΔH relative to the lowest isomer listed (kJ/mol)
O=C(Nc1nnon1)[C@@H]1CCCC[C@@H]2[C@@H](CC[C@H]2F)C1,11.3
O=C(Nc1nnon1)[C@@H]1CCCC[C@@H]2[C@@H](CC[C@@H]2F)C1,9.2
O=C(Nc1nnon1)[C@@H]1CCCC[C@@H]2[C@H](CC[C@@H]2F)C1,0.2
O=C(Nc1nnon1)[C@@H]1CCCC[C@H]2[C@H](CC[C@@H]2F)C1,0.0

C6H2N4S (±2 kJ/mol)

isomer,ΔH relative to the lowest isomer listed (kJ/mol)
C#Cc1ncnc2nsnc12,154.0
N#Cc1nc2nccnc2s1,0.0

C12H23ClFNO3 (±1.2 kJ/mol)

isomer,ΔH relative to the lowest isomer listed (kJ/mol)
CO[C@@H](Cl)CO[C@@]1(OC)N[C@H](C(C)C)[C@H](C)[C@@H]1F,15.8
CO[C@@H](Cl)CO[C@@]1(OC)N[C@@H](C(C)C)[C@H](C)[C@@H]1F,12.8
CO[C@@H](Cl)CO[C@@]1(OC)N[C@@H](C(C)C)[C@H](C)[C@H]1F,4.3
CO[C@@H](Cl)CO[C@@]1(OC)N[C@H](C(C)C)[C@@H](C)[C@H]1F,0.0

C17H23F3N2O (±1.4 kJ/mol)

isomer,ΔH relative to the lowest isomer listed (kJ/mol)
FC(F)(F)O[C@@H]1CCC[C@]23CC[C@@H]2CCN(C#CC2CNC2)[C@@H]13,119.3
FC(F)(F)O[C@@H]1CCC[C@]23CC[C@@H]2CCN(C#CC2CNC2)[C@H]13,33.9
FC(F)(F)O[C@@H]1CCC[C@@]23CC[C@@H]2CCN(C#CC2CNC2)[C@H]13,26.7
FC(F)(F)O[C@@H]1CCC[C@@]23CC[C@@H]2CCN(C#CC2CNC2)[C@@H]13,0.0

C7H15NO2 (±1.9 kJ/mol)

isomer,ΔH relative to the lowest isomer listed (kJ/mol)
CC(C)C/C(CCO)=N\O,191.3
CC(C)N1CCO[C@@H](O)C1,101.3
CC(=O)C[C@@H](CN)CCO,65.2
CC[C@@H](O)CC(=O)CCN,52.8
CC(=O)NC(C)(C)CCO,0.0

C2H6BBrO (±1 kJ/mol)

isomer,ΔH relative to the lowest isomer listed (kJ/mol)
OCBCBr,42.4
COCBBr,0.0